Vibrations (calculated, gas phase, harmonic):

N#C[C@@H]1CCC[C@@H](C(F)(F)F)C1, C8H10F3N

Vibrational wavenumbers, cm⁻¹: 60, 75, 114, 158, 185, 249, 267, 296, 354, 389, 400, 457, 478, 560, 573, 589, 647, 713, 787, 816, 870, 890, 918, 928, 974, 1012, 1062, 1080, 1124, 1132, 1166, 1173, 1195, 1239, 1266, 1291, 1310, 1321, 1343, 1357, 1377, 1381, 1394, 1405, 1436, 1491, 1496, 1501, 1514, 2288, 3036, 3040, 3044, 3050, 3059, 3075, 3096, 3102, 3107, 3116
Zero-point energy: 460 kJ/mol
Entropy at 298.15 K (vibrations below 60 cm^-1 counted as 60): 427.4 J/(mol K)
Rotational constants (GHz): 1.555, 0.629, 0.558

N#C[C@@H]1CCC[C@@H](C=O)C1, C8H11NO

Vibrational wavenumbers, cm⁻¹: 66, 102, 127, 171, 234, 253, 324, 358, 386, 417, 482, 581, 638, 716, 770, 811, 870, 876, 894, 959, 968, 978, 1055, 1061, 1089, 1127, 1152, 1169, 1216, 1256, 1290, 1302, 1326, 1341, 1358, 1376, 1384, 1399, 1409, 1428, 1485, 1490, 1498, 1508, 1778, 2286, 2918, 3003, 3023, 3038, 3043, 3057, 3072, 3080, 3094, 3102, 3113
Zero-point energy: 468 kJ/mol
Entropy at 298.15 K (vibrations below 60 cm^-1 counted as 60): 397.8 J/(mol K)
Rotational constants (GHz): 2.061, 0.990, 0.829

N#C[C@@H]1CCC[C@H](Cc2ccccc2)C1, C14H17N

Vibrational wavenumbers, cm⁻¹: 28, 42, 57, 115, 122, 148, 217, 242, 271, 318, 352, 376, 411, 418, 435, 490, 528, 540, 556, 613, 629, 712, 761, 793, 825, 841, 859, 863, 892, 924, 935, 952, 962, 987, 1004, 1012, 1019, 1050, 1064, 1077, 1093, 1112, 1121, 1143, 1150, 1173, 1195, 1199, 1235, 1251, 1271, 1295, 1304, 1327, 1331, 1334, 1349, 1360, 1371, 1385, 1391, 1400, 1408, 1485, 1487, 1491, 1494, 1496, 1509, 1533, 1632, 1654, 2288, 2994, 3009, 3024, 3026, 3028, 3034, 3043, 3072, 3083, 3084, 3085, 3097, 3165, 3171, 3186, 3195, 3208
Zero-point energy: 731 kJ/mol
Entropy at 298.15 K (vibrations below 60 cm^-1 counted as 60): 480.1 J/(mol K)
Rotational constants (GHz): 1.689, 0.258, 0.245

N#C[C@@H]1CCC[C@@H](Cl)C1, C7H10ClN

Vibrational wavenumbers, cm⁻¹: 93, 139, 145, 222, 282, 333, 369, 422, 468, 515, 544, 606, 701, 794, 867, 877, 911, 933, 962, 1047, 1060, 1074, 1114, 1124, 1165, 1216, 1250, 1296, 1302, 1313, 1339, 1362, 1372, 1389, 1399, 1410, 1479, 1486, 1497, 1506, 2290, 3026, 3035, 3040, 3052, 3063, 3096, 3100, 3104, 3110, 3113
Zero-point energy: 421 kJ/mol
Entropy at 298.15 K (vibrations below 60 cm^-1 counted as 60): 378.8 J/(mol K)
Rotational constants (GHz): 2.274, 0.949, 0.785